**Reaction thermochemistry (computed, isolated molecules, 298.15 K, ±0.03 eV)**

reaction	type	heat of reaction (eV)	Gibbs energy of reaction (eV)
C=CC1CCC=C1CF + ClCl (chlorine) → C=CC1(Cl)CCC=C1CF + Cl (hydrogen chloride)	chlorination of a saturated carbon	-1.372	-1.325
C=CC1CCC=C1CF + O (water) → OCCC1CCC=C1CF	addition of water to the C=C bond	-0.338	0.154
C=CC1CCC=C1CF + [H][H] (hydrogen) → C=CC1CCCC1CF	hydrogenation of the C=C bond	-1.157	-0.784
C=CC1CCC=C1CF + [H][H] (hydrogen) → CCC1CCC=C1CF	hydrogenation of the C=C bond	-1.303	-0.914